Reaction enthalpies from bond strengths, calculated (isolated molecules, 298.15 K, bond dissociation enthalpies in kcal/mol, ±0.6 kcal/mol)

O=C(O)C1CC(c2ccccc2)CO1 + methane (C) → acetic acid (CC(=O)O) + c1ccc(C2CCOC2)cc1; broken C-C in O=C(O)C1CC(c2ccccc2)CO1 87.1, C-H in methane (C) 104.7; formed C-C in acetic acid (CC(=O)O) 93.8, C-H in c1ccc(C2CCOC2)cc1 93.6; ΔH 191.8 - 187.4 = 4.4 kcal/mol

NC(O)(CCO)OC(F)(F)F + hydrogen fluoride (F) → NC(O)(CF)OC(F)(F)F + methanol (CO); broken C-C in NC(O)(CCO)OC(F)(F)F 92.4, F-H in hydrogen fluoride (F) 136.3; formed C-F in NC(O)(CF)OC(F)(F)F 112.9, C-H in methanol (CO) 96.0; ΔH 228.7 - 208.9 = 19.8 kcal/mol